Computed conformers of CC(=O)N[C@@H](C)CCN(C)C (isolated molecules, atoms numbered as in the SMILES, hydrogens last, ±0.4 kJ/mol)

conformer	shape	energy above the lowest (kJ/mol)
1	C1-C2-N4-C5 -174°; C2-N4-C5-C6 80°; N4-C5-C7-C8 -64°; C5-C7-C8-N9 65°; C7-C8-N9-C10 72°; hydrogen bond N4-H···N9 2.09 Å	0.0
2	C1-C2-N4-C5 173°; C2-N4-C5-C6 74°; N4-C5-C7-C8 53°; C5-C7-C8-N9 -80°; C7-C8-N9-C10 -78°; hydrogen bond N4-H···N9 2.06 Å	0.7
3	C1-C2-N4-C5 -175°; C2-N4-C5-C6 -66°; N4-C5-C7-C8 48°; C5-C7-C8-N9 48°; C7-C8-N9-C10 66°	9.0
4	C1-C2-N4-C5 -174°; C2-N4-C5-C6 79°; N4-C5-C7-C8 180°; C5-C7-C8-N9 -51°; C7-C8-N9-C10 172°	11.1
5	C1-C2-N4-C5 -178°; C2-N4-C5-C6 135°; N4-C5-C7-C8 62°; C5-C7-C8-N9 -172°; C7-C8-N9-C10 170°	11.4